**Calculated enthalpies of isomers (gas phase, 298.15 K)**

C19H18N3OP (±4 kJ/mol)

isomer: ΔH relative to the lowest isomer listed (kJ/mol)
CP(C)CC(=O)c1nncc(/C=C/c2ccc3ccccc3c2)n1: 0.0
CP(C)c1cc2c(cn1)[C@@H](C#Cc1ccc3[nH]cnc3c1)OCC2: 41.3

C19H36ClOP (±1.3 kJ/mol)

C[C@@H](CCCO)[C@@H]1CC[C@]2(P(C)C)CCCC[C@H]2C[C@H](Cl)C1: 0.0
C[C@@H](CCCO)[C@@H]1CC[C@@]2(P(C)C)CCCC[C@@H]2C[C@@H](Cl)C1: 1.7
C[C@@H](CCCO)[C@@H]1CC[C@@]2(P(C)C)CCCC[C@H]2C[C@@H](Cl)C1: 8.8
C[C@@H](CCCO)[C@@H]1CC[C@]2(P(C)C)CCCC[C@@H]2C[C@@H](Cl)C1: 16.5

C9H14BrClF2N3O2P (±1.2 kJ/mol)

CO[C@@](Cl)(Br)OC[P@@](CC(F)F)c1[nH]ncc1CN: 0.0
CO[C@@](Cl)(Br)OC[P@](CC(F)F)c1[nH]ncc1CN: 2.7

C10H13NO3S2 (±3 kJ/mol)

CSCC(=O)Nc1cccc(S(C)(=O)=O)c1: 0.0
O=S(=O)(CSc1cccnc1)[C@@H]1CCOC1: 124.6
O=S(=O)(Nc1ccoc1)[C@@]12CCCS[C@@H]1C2: 190.0
O=[N+]([O-])c1ccc(CSSCCCO)cc1: 258.8

C15H22O (±1.1 kJ/mol)

OCC[C@H]1CC[C@H](Cc2ccccc2)CC1: 0.0
OCC[C@H]1CC[C@@H](Cc2ccccc2)CC1: 6.6

C8H12O2S (±0.9 kJ/mol)

CO\C=C/C=C/C=C/[S@@](C)=O: 0.0
CO/C=C/C=C/C=C\[S@@](C)=O: 3.7
CO\C=C/C=C/C=C\[S@@](C)=O: 9.4
CO/C=C/C=C\C=C/[S@@](C)=O: 10.2

C7H16NOP (±1.9 kJ/mol)

CC/N=C(\CP(C)C)OC: 0.0
C/N=C(/CCOC)P(C)C: 74.7
CP(C)[C@@H](CN)C[C@H]1CO1: 83.8
CN(C)/C=C/OCP(C)C: 111.5

C6H8O3 (±0.8 kJ/mol)

C[C@@H](O)/C=C/C(=O)C=O: 0.0
C[C@@H](O)/C=C\C(=O)C=O: 3.7